**Bond dissociation enthalpies of C#CCC(C)COC(C)=O, calculated (gas phase, 298.15 K, machine-learned potential, ±0.02 eV)**

bond  radicals formed             bond dissociation enthalpy (eV)
C-C   [C]#C + [CH2]C(C)COC(C)=O   5.461
C-C   C#C[CH2] + C[CH]COC(C)=O    3.407
C-C   C#CC[CH]COC(C)=O + [CH3]    3.935
C-C   C#CC[CH]C + [CH2]OC(C)=O    3.888
C-O   C#CCC([CH2])C + CC([O])=O   3.893
C-O   C#CCC(C)C[O] + C[C]=O       4.327
C-C   C#CCC(C)CO[C]=O + [CH3]     4.080
C-H   [C]#CCC(C)COC(C)=O + [H]    5.773
C-H   C#C[CH]C(C)COC(C)=O + [H]   3.893
C-H   C#CC[C](C)COC(C)=O + [H]    4.294
C-H   C#CCC([CH2])COC(C)=O + [H]  4.428
C-H   C#CCC(C)[CH]OC(C)=O + [H]   4.279
C-H   C#CCC(C)COC([CH2])=O + [H]  4.272